**Geometry and vibrations of Fc1ccc(COCOCOC(F)(F)F)cc1, C10H10F4O3 (computed, gas phase, Å, at the energy minimum)**

Harmonic vibrations (cm^-1): 14, 17, 24, 41, 43, 73, 102, 142, 199, 234, 304, 327, 361, 411, 422, 425, 434, 445, 501, 547, 580, 605, 614, 644, 656, 692, 719, 780, 834, 846, 857, 866, 944, 957, 966, 981, 1007, 1036, 1040, 1088, 1115, 1142, 1176, 1179, 1200, 1215, 1239, 1266, 1271, 1292, 1311, 1321, 1334, 1346, 1357, 1396, 1432, 1451, 1462, 1508, 1527, 1532, 1554, 1646, 1660, 3050, 3070, 3096, 3114, 3135, 3166, 3181, 3188, 3216, 3218
Zero-point energy: 521.2 kJ/mol
Entropy at 298.15 K (vibrations below 60 cm^-1 counted as 60): 531.8 J/(mol K)
Rotational constants (GHz): 1.304, 0.146, 0.142

27
Fc1ccc(COCOCOC(F)(F)F)cc1 C10H10F4O3
H -3.10 -0.71 -1.87
H -0.05 -1.82 -0.26
H 0.02 -2.21 1.46
H 0.06 0.99 -0.14
C 1.57 -0.89 0.79
O -0.81 -0.43 1.08
F -4.81 2.60 -1.45
C -4.12 1.54 -1.83
C 3.68 -0.37 -0.28
F -3.14 1.94 -2.64
C 0.16 -1.42 0.73
C 4.14 0.10 0.93
H 4.32 -0.35 -1.15
H 3.77 0.50 2.99
C -0.91 0.60 0.14
C 2.38 -0.87 -0.34
H 1.44 -0.40 2.87
H -2.98 -0.84 -0.08
F 5.39 0.59 1.00
F -4.92 0.75 -2.55
O -3.66 0.92 -0.73
H -1.53 1.37 0.60
C 3.36 0.11 2.07
H 1.99 -1.24 -1.28
C 2.07 -0.39 1.99
O -1.49 0.16 -1.08
C -2.82 -0.21 -0.95